Computed tautomers (isolated molecules, 298.15 K, from a machine-learned potential, ±0.5 kcal/mol)

tautomer A	tautomer B	ΔH (A to B) (kcal/mol)	ΔG (A to B) (kcal/mol)	B at equilibrium (%)
CC(=O)CC1CC1S(C)(=O)=O	CC(O)=CC1CC1S(C)(=O)=O	8.1	9.0	<1
CC(=O)CC1CC1S(C)(=O)=O	C=C(O)CC1CC1S(C)(=O)=O	12.2	12.9	<1
CC(=O)NC1CC1CC#N	C=C(O)NC1CC1CC#N	23.2	23.7	<1
CC(=O)NC1CC1CC#N	CC(O)=NC1CC1CC#N	11.4	11.5	<1